**Computed conformers (gas phase, atoms numbered as in the SMILES, hydrogens last, from a machine-learned potential, ±0.004 eV)**

C[C@H](O)[C@@H](F)n1nnc2c1[C@@H](C(=O)O)SCC2

conformer: shape, relative energy (eV)
1: C1-C2-O3-H22 179°; C1-C2-C4-F5 63°; C2-C4-N6-N7 -25°; C10-C11-C12-O13 -131°; C11-C12-O14-H25 180°; hydrogen bond O3-H···N7 2.03 Å, 0.000
2: C1-C2-O3-H22 -65°; C1-C2-C4-F5 -64°; C2-C4-N6-N7 41°; C10-C11-C12-O13 29°; C11-C12-O14-H25 -176°; hydrogen bond O3-H···N7 2.08 Å, 0.007
3: C1-C2-O3-H22 177°; C1-C2-C4-F5 174°; C2-C4-N6-N7 -33°; C10-C11-C12-O13 40°; C11-C12-O14-H25 -177°, 0.012
4: C1-C2-O3-H22 178°; C1-C2-C4-F5 176°; C2-C4-N6-N7 -34°; C10-C11-C12-O13 -128°; C11-C12-O14-H25 180°, 0.013
5: C1-C2-O3-H22 -59°; C1-C2-C4-F5 -54°; C2-C4-N6-N7 8°; C10-C11-C12-O13 -144°; C11-C12-O14-H25 178°; hydrogen bond O3-H···N7 2.11 Å, 0.055

C[C@H](O)[C@@H](N)c1ccccn1

1: C1-C2-O3-H16 -164°; C1-C2-C4-N5 172°; C2-C4-N5-H18 83°; C2-C4-C6-C7 101°; hydrogen bond O3-H···N5 2.12 Å, 0.000
2: C1-C2-O3-H16 170°; C1-C2-C4-N5 61°; C2-C4-N5-H18 -66°; C2-C4-C6-C7 174°; hydrogen bond O3-H···N11 2.05 Å, 0.059
3: C1-C2-O3-H16 -171°; C1-C2-C4-N5 65°; C2-C4-N5-H18 171°; C2-C4-C6-C7 126°; hydrogen bond O3-H···N11 1.99 Å, 0.062
4: C1-C2-O3-H16 -160°; C1-C2-C4-N5 173°; C2-C4-N5-H18 76°; C2-C4-C6-C7 -64°; hydrogen bond O3-H···N5 2.13 Å, 0.107

C[C@H](O)[C@]1(B(O)O)C[C@H](S(N)(=O)=O)CN1

1: C1-C2-O3-H20 45°; C1-C2-C4-B5 -54°; C2-C4-B5-O6 -77°; C4-B5-O6-H21 178°; C4-B5-O7-H22 1°; hydrogen bond O7-H···N15 2.16 Å, 0.000
2: C1-C2-O3-H20 49°; C1-C2-C4-B5 71°; C2-C4-B5-O6 -82°; C4-B5-O6-H21 179°; C4-B5-O7-H22 -4°; hydrogen bond O7-H···N15 2.18 Å, 0.014
3: C1-C2-O3-H20 -64°; C1-C2-C4-B5 61°; C2-C4-B5-O6 -84°; C4-B5-O6-H21 0°; C4-B5-O7-H22 6°; hydrogen bond O7-H···N15 2.07 Å, 0.184
4: C1-C2-O3-H20 50°; C1-C2-C4-B5 -59°; C2-C4-B5-O6 -84°; C4-B5-O6-H21 178°; C4-B5-O7-H22 -6°, 0.232
5: C1-C2-O3-H20 55°; C1-C2-C4-B5 -174°; C2-C4-B5-O6 -135°; C4-B5-O6-H21 -176°; C4-B5-O7-H22 176°, 0.424

C[C@H](O)[C@]1(B(O)O)C[C@@H](S(N)(=O)=O)CN1

1: C1-C2-O3-H20 54°; C1-C2-C4-B5 -55°; C2-C4-B5-O6 113°; C4-B5-O6-H21 -1°; C4-B5-O7-H22 -180°; hydrogen bond O6-H···N15 2.09 Å; hydrogen bond N15-H···O3 2.27 Å, 0.000
2: C1-C2-O3-H20 -174°; C1-C2-C4-B5 68°; C2-C4-B5-O6 102°; C4-B5-O6-H21 -1°; C4-B5-O7-H22 175°; hydrogen bond O6-H···N15 2.21 Å, 0.019
3: C1-C2-O3-H20 52°; C1-C2-C4-B5 -55°; C2-C4-B5-O6 -70°; C4-B5-O6-H21 -5°; C4-B5-O7-H22 1°; hydrogen bond O7-H···N15 2.09 Å; hydrogen bond N15-H···O3 2.26 Å, 0.138
4: C1-C2-O3-H20 52°; C1-C2-C4-B5 -68°; C2-C4-B5-O6 -25°; C4-B5-O6-H21 -174°; C4-B5-O7-H22 178°; hydrogen bond N11-H···O7 2.24 Å; hydrogen bond N15-H···O7 2.29 Å, 0.306
5: C1-C2-O3-H20 48°; C1-C2-C4-B5 -58°; C2-C4-B5-O6 -60°; C4-B5-O6-H21 -174°; C4-B5-O7-H22 175°, 0.326

C[C@H](O)[C@]1(C(=O)[N+](=O)[O-])CCc2onnc2C1

1: C1-C2-O3-H22 -57°; C1-C2-C4-C5 42°; C2-C4-C5-O6 -93°; C4-C5-N7-O8 -72°; hydrogen bond O3-H···O8 2.07 Å, 0.000
2: C1-C2-O3-H22 48°; C1-C2-C4-C5 -67°; C2-C4-C5-O6 -59°; C4-C5-N7-O8 -80°, 0.076
3: C1-C2-O3-H22 -56°; C1-C2-C4-C5 49°; C2-C4-C5-O6 -97°; C4-C5-N7-O8 -81°; hydrogen bond O3-H···O8 2.03 Å, 0.077
4: C1-C2-O3-H22 65°; C1-C2-C4-C5 161°; C2-C4-C5-O6 -130°; C4-C5-N7-O8 -157°, 0.091

C[C@H](O)[C@]1(F)C[C@H]1S

1: C1-C2-O3-H13 -63°; C1-C2-C4-F5 62°; C6-C7-S8-H17 138°, 0.000
2: C1-C2-O3-H13 52°; C1-C2-C4-F5 -64°; C6-C7-S8-H17 135°, 0.027
3: C1-C2-O3-H13 -65°; C1-C2-C4-F5 60°; C6-C7-S8-H17 -79°, 0.031
4: C1-C2-O3-H13 48°; C1-C2-C4-F5 -64°; C6-C7-S8-H17 -78°, 0.040